# Calculated electron affinities of radicals (isolated molecules, 298.15 K, from a machine-learned potential, ±3 kJ/mol)

| radical | anion | electron affinity (kJ/mol) |
| --- | --- | --- |
| O=C(OC1CC[N]CNC1)Sc1cnncn1 | O=C(OC1CC[N-]CNC1)Sc1cnncn1 | 135 |
| O=C(OC1CC[N]C(B(O)O)C1)N1CCCCCC1 | O=C(OC1CC[N-]C(B(O)O)C1)N1CCCCCC1 | 142 |
| O=C(OC1C[N]C2CCCCC21)c1cccc2nncnc12 | O=C(OC1C[N-]C2CCCCC21)c1cccc2nncnc12 | 153 |
| O=C(OC1OCCc2cnc3ccccc3c21)C1C[N]1 | O=C(OC1OCCc2cnc3ccccc3c21)C1C[N-]1 | 160 |
| O=C(OC1CCNC[N]C1)Sc1cnncn1 | O=C(OC1CCNC[N-]C1)Sc1cnncn1 | 165 |
| O=C(OC1Cc2scnc2CCS1)C1CCCC(CCO)[N]1 | O=C(OC1Cc2scnc2CCS1)C1CCCC(CCO)[N-]1 | 172 |
| O=C(OC1OCCc2cnc3ccccc3c21)[C]1CN1 | O=C(OC1OCCc2cnc3ccccc3c21)[C-]1CN1 | 185 |
| [O]CCC1CCCC(C(=O)OC2Cc3scnc3CCS2)N1 | O=C(OC1Cc2scnc2CCS1)C1CCCC(CC[O-])N1 | 274 |
| [O]B(O)C1CC(OC(=O)N2CCCCCC2)CCN1 | O=C(OC1CCNC(B([O-])O)C1)N1CCCCCC1 | 323 |